Heats of reaction (computed, gas phase, 298.15 K, ±3 kJ/mol)

reaction: type, reaction enthalpy (kJ/mol)
CC(=O)CC(C)C(=O)O + CO -> COC(=O)C(C)CC(C)=O + O: esterification with methanol, -21.3
CC(=O)NC(C)C(=O)O + ClCl -> CC(=O)NC(C)(Cl)C(=O)O + Cl: chlorination of a saturated carbon, -110.7